**Conformers of O=C(c1ccc2ccccc2c1)[C@H]1CCS[C@H]2CCOCC[C@H]21 (calculated, isolated molecules, atoms numbered as in the SMILES, hydrogens last, machine-learned potential, ±0.1 kcal/mol)**

| conformer | shape | ΔE (kcal/mol) |
| --- | --- | --- |
| 1 | O1-C2-C3-C4 -12°; O1-C2-C13-C14 -18°; C2 on C13 equatorial; C18 on C17 equatorial; C22 on C23 axial | 0.00 |
| 2 | O1-C2-C3-C4 -11°; O1-C2-C13-C14 -18°; C2 on C13 equatorial; C18 on C17 equatorial; C22 on C23 axial | 0.94 |
| 3 | O1-C2-C3-C4 164°; O1-C2-C13-C14 -14°; C2 on C13 equatorial; C18 on C17 equatorial; C22 on C23 axial | 1.38 |
| 4 | O1-C2-C3-C4 17°; O1-C2-C13-C14 -120°; C2 on C13 equatorial; C18 on C17 equatorial; C22 on C23 axial | 1.61 |